Conformers, calculated (isolated molecules, atoms numbered as in the SMILES, hydrogens last, ±0.4 kJ/mol)

**N#CCC(=O)/C=C(\O)B(O)O**

conformer: shape, relative energy (kJ/mol)
- 1: C2-C3-C4-O5 172°; C3-C4-C6-C7 -179°; C6-C7-O8-H15 0°; C6-C7-B9-O10 0°; C7-B9-O10-H16 180°; hydrogen bond O8-H···O5 1.68 Å, 0.0
- 2: C2-C3-C4-O5 -171°; C3-C4-C6-C7 179°; C6-C7-O8-H15 0°; C6-C7-B9-O10 160°; C7-B9-O10-H16 180°; hydrogen bond O8-H···O5 1.70 Å, 16.3
- 3: C2-C3-C4-O5 177°; C3-C4-C6-C7 -180°; C6-C7-O8-H15 0°; C6-C7-B9-O10 0°; C7-B9-O10-H16 180°; hydrogen bond O8-H···O5 1.70 Å, 23.6
- 4: C2-C3-C4-O5 -1°; C3-C4-C6-C7 1°; C6-C7-O8-H15 -180°; C6-C7-B9-O10 180°; C7-B9-O10-H16 -179°; hydrogen bond O8-H···O10 2.10 Å, 36.9

**COC(=O)c1cnsc1S(=O)(=O)C1CCCCC1**

- 1: C1-O2-C3-O4 0°; O2-C3-C5-C6 -21°; S8-C9-S10-O11 -1°; C9-S10-C13-C14 -179°; S10 on C13 equatorial, 0.0
- 2: C1-O2-C3-O4 -6°; O2-C3-C5-C6 159°; S8-C9-S10-O11 4°; C9-S10-C13-C14 -176°; S10 on C13 equatorial, 3.1
- 3: C1-O2-C3-O4 0°; O2-C3-C5-C6 21°; S8-C9-S10-O11 -1°; C9-S10-C13-C14 -59°; S10 on C13 axial, 7.6
- 4: C1-O2-C3-O4 -6°; O2-C3-C5-C6 142°; S8-C9-S10-O11 155°; C9-S10-C13-C14 167°; S10 on C13 axial, 19.0
- 5: C1-O2-C3-O4 0°; O2-C3-C5-C6 21°; S8-C9-S10-O11 1°; C9-S10-C13-C14 174°, 23.3

**CSCC1CC1**

- 1: C1-S2-C3-C4 -66°; S2-C3-C4-C5 163°, 0.0
- 2: C1-S2-C3-C4 176°; S2-C3-C4-C5 81°, 1.6
- 3: C1-S2-C3-C4 -67°; S2-C3-C4-C5 -150°, 1.7
- 4: C1-S2-C3-C4 180°; S2-C3-C4-C5 -36°, 8.0

**N#CC[C@@H]1C(=O)NC(=O)[C@@H]1CO**

- 1: C2-C3-C4-C5 -174°; C8-C10-C11-O12 -60°; C10-C11-O12-H20 166°, 0.0
- 2: C2-C3-C4-C5 -170°; C8-C10-C11-O12 67°; C10-C11-O12-H20 -49°; hydrogen bond O12-H···O9 2.11 Å, 7.2
- 3: C2-C3-C4-C5 57°; C8-C10-C11-O12 66°; C10-C11-O12-H20 -58°; hydrogen bond O12-H···O9 2.13 Å, 7.4
- 4: C2-C3-C4-C5 50°; C8-C10-C11-O12 -60°; C10-C11-O12-H20 70°, 10.5
- 5: C2-C3-C4-C5 -161°; C8-C10-C11-O12 174°; C10-C11-O12-H20 -167°, 15.1

**FC(F)c1cnnc2cccnc12**

- 1: F1-C2-C4-C5 21°, 0.0
- 2: F1-C2-C4-C5 121°, 11.0

**Cc1ccc(/C=C/[C@@H](C=O)CCO)cc1**

- 1: C4-C5-C6-C7 13°; C6-C7-C8-C9 106°; C7-C8-C9-O10 111°; C7-C8-C11-C12 160°; C8-C11-C12-O13 50°; hydrogen bond O13-H···O10 2.25 Å, 0.0
- 2: C4-C5-C6-C7 -167°; C6-C7-C8-C9 113°; C7-C8-C9-O10 117°; C7-C8-C11-C12 63°; C8-C11-C12-O13 59°, 0.5
- 3: C4-C5-C6-C7 -174°; C6-C7-C8-C9 108°; C7-C8-C9-O10 108°; C7-C8-C11-C12 174°; C8-C11-C12-O13 -59°, 1.3
- 4: C4-C5-C6-C7 -167°; C6-C7-C8-C9 117°; C7-C8-C9-O10 121°; C7-C8-C11-C12 67°; C8-C11-C12-O13 59°, 1.6
- 5: C4-C5-C6-C7 8°; C6-C7-C8-C9 114°; C7-C8-C9-O10 -130°; C7-C8-C11-C12 174°; C8-C11-C12-O13 71°, 5.0